## Bond strengths (computed, isolated molecules, 298.15 K, ±2 kJ/mol)

### CC(C)c1ccc(N)[nH]1

bond: radicals formed | bond dissociation enthalpy (kJ/mol)
C-C: methyl radical ([CH3]) + C[CH]c1ccc(N)[nH]1 | 307.6
C-C: isopropyl radical (C[CH]C) + Nc1cc[c][nH]1 | 452.6
C-N: CC(C)c1cc[c][nH]1 + amino radical ([NH2]) | 452.9
C-H: [CH2]C(C)c1ccc(N)[nH]1 + hydrogen atom ([H]) | 424.7
C-H: C[C](C)c1ccc(N)[nH]1 + hydrogen atom ([H]) | 348.9
C-H: CC(C)c1[c]cc(N)[nH]1 + hydrogen atom ([H]) | 496.0
C-H: CC(C)c1c[c]c(N)[nH]1 + hydrogen atom ([H]) | 498.9
N-H: CC(C)c1ccc([NH])[nH]1 + hydrogen atom ([H]) | 321.5
N-H: CC(C)C1=CC=C(N)[N]1 + hydrogen atom ([H]) | 319.5

### CC(C)c1ccc(OC(F)(F)F)[nH]1

C-C: methyl radical ([CH3]) + C[CH]c1ccc(OC(F)(F)F)[nH]1 | 313.4
C-C: isopropyl radical (C[CH]C) + FC(F)(F)Oc1cc[c][nH]1 | 457.9
C-O: CC(C)c1cc[c][nH]1 + [O]C(F)(F)F | 483.5
C-O: CC(C)c1ccc([O])[nH]1 + F[C](F)F | 256.6
C-F: CC(C)c1ccc(O[C](F)F)[nH]1 + fluorine atom ([F]) | 537.2
C-H: [CH2]C(C)c1ccc(OC(F)(F)F)[nH]1 + hydrogen atom ([H]) | 424.9
C-H: C[C](C)c1ccc(OC(F)(F)F)[nH]1 + hydrogen atom ([H]) | 353.0
C-H: CC(C)c1[c]cc(OC(F)(F)F)[nH]1 + hydrogen atom ([H]) | 499.4
C-H: CC(C)c1c[c]c(OC(F)(F)F)[nH]1 + hydrogen atom ([H]) | 505.8
N-H: CC(C)C1=CC=C(OC(F)(F)F)[N]1 + hydrogen atom ([H]) | 350.4

### CC(C)c1ccc(P(C)C)[nH]1

C-C: methyl radical ([CH3]) + C[CH]c1ccc(P(C)C)[nH]1 | 312.2
C-C: isopropyl radical (C[CH]C) + CP(C)c1cc[c][nH]1 | 453.4
C-P: CC(C)c1cc[c][nH]1 + C[P]C | 395.9
C-P: C[P]c1ccc(C(C)C)[nH]1 + methyl radical ([CH3]) | 285.0
C-H: [CH2]C(C)c1ccc(P(C)C)[nH]1 + hydrogen atom ([H]) | 424.2
C-H: C[C](C)c1ccc(P(C)C)[nH]1 + hydrogen atom ([H]) | 351.1
C-H: CC(C)c1[c]cc(P(C)C)[nH]1 + hydrogen atom ([H]) | 496.1
C-H: CC(C)c1c[c]c(P(C)C)[nH]1 + hydrogen atom ([H]) | 496.1
C-H: [CH2]P(C)c1ccc(C(C)C)[nH]1 + hydrogen atom ([H]) | 407.8
N-H: CC(C)C1=CC=C(P(C)C)[N]1 + hydrogen atom ([H]) | 373.2

### CC(C)c1ccc(S(C)(=O)=O)[nH]1

C-C: methyl radical ([CH3]) + C[CH]c1ccc(S(C)(=O)=O)[nH]1 | 314.1
C-C: isopropyl radical (C[CH]C) + CS(=O)(=O)c1cc[c][nH]1 | 458.5
C-S: CC(C)c1cc[c][nH]1 + C[S](=O)=O | 383.5
C-S: CC(C)c1ccc([S](=O)=O)[nH]1 + methyl radical ([CH3]) | 300.7
C-H: [CH2]C(C)c1ccc(S(C)(=O)=O)[nH]1 + hydrogen atom ([H]) | 425.5
C-H: C[C](C)c1ccc(S(C)(=O)=O)[nH]1 + hydrogen atom ([H]) | 352.4
C-H: CC(C)c1[c]cc(S(C)(=O)=O)[nH]1 + hydrogen atom ([H]) | 499.3
C-H: CC(C)c1c[c]c(S(C)(=O)=O)[nH]1 + hydrogen atom ([H]) | 503.6
C-H: [CH2]S(=O)(=O)c1ccc(C(C)C)[nH]1 + hydrogen atom ([H]) | 432.0
N-H: CC(C)C1=CC=C(S(C)(=O)=O)[N]1 + hydrogen atom ([H]) | 397.3

### CC(C)c1ccc([SiH3])[nH]1

C-C: methyl radical ([CH3]) + C[CH]c1ccc([SiH3])[nH]1 | 309.4
C-C: isopropyl radical (C[CH]C) + [SiH3]c1cc[c][nH]1 | 453.0
C-Si: CC(C)c1cc[c][nH]1 + [SiH3] | 448.7
C-H: [CH2]C(C)c1ccc([SiH3])[nH]1 + hydrogen atom ([H]) | 423.9
C-H: C[C](C)c1ccc([SiH3])[nH]1 + hydrogen atom ([H]) | 349.0
C-H: CC(C)c1[c]cc([SiH3])[nH]1 + hydrogen atom ([H]) | 497.7
C-H: CC(C)c1c[c]c([SiH3])[nH]1 + hydrogen atom ([H]) | 495.5
Si-H: CC(C)c1ccc([SiH2])[nH]1 + hydrogen atom ([H]) | 373.6
N-H: CC(C)C1=CC=C([SiH3])[N]1 + hydrogen atom ([H]) | 392.5

### CC(C)c1ccc([Si](C)(C)C)[nH]1

C-C: methyl radical ([CH3]) + C[CH]c1ccc([Si](C)(C)C)[nH]1 | 310.1
C-C: isopropyl radical (C[CH]C) + C[Si](C)(C)c1cc[c][nH]1 | 451.9
C-Si: CC(C)c1cc[c][nH]1 + C[Si](C)C | 471.6
C-Si: CC(C)c1ccc([Si](C)C)[nH]1 + methyl radical ([CH3]) | 381.0
C-H: [CH2]C(C)c1ccc([Si](C)(C)C)[nH]1 + hydrogen atom ([H]) | 423.7
C-H: C[C](C)c1ccc([Si](C)(C)C)[nH]1 + hydrogen atom ([H]) | 350.5
C-H: CC(C)c1[c]cc([Si](C)(C)C)[nH]1 + hydrogen atom ([H]) | 497.4
C-H: CC(C)c1c[c]c([Si](C)(C)C)[nH]1 + hydrogen atom ([H]) | 494.9
C-H: [CH2][Si](C)(C)c1ccc(C(C)C)[nH]1 + hydrogen atom ([H]) | 423.7
N-H: CC(C)C1=CC=C([Si](C)(C)C)[N]1 + hydrogen atom ([H]) | 389.2